**Conformers, calculated (isolated molecules, atoms numbered as in the SMILES, hydrogens last, from a machine-learned potential, ±0.1 kcal/mol)**

CP(C)[C@@H](O)/C=C/c1ccc(N)cc1:

{"conformer": "1", "shape": "C1-P2-C4-O5 166°; P2-C4-O5-H22 169°; P2-C4-C6-C7 116°; C6-C7-C8-C9 -175°; C10-C11-N12-H27 156°", "relative_energy_kcal_per_mol": 0.00}
{"conformer": "2", "shape": "C1-P2-C4-O5 -85°; P2-C4-O5-H22 -41°; P2-C4-C6-C7 100°; C6-C7-C8-C9 14°; C10-C11-N12-H27 -157°", "relative_energy_kcal_per_mol": 0.01}
{"conformer": "3", "shape": "C1-P2-C4-O5 49°; P2-C4-O5-H22 70°; P2-C4-C6-C7 -129°; C6-C7-C8-C9 -13°; C10-C11-N12-H27 -156°", "relative_energy_kcal_per_mol": 0.17}
{"conformer": "4", "shape": "C1-P2-C4-O5 47°; P2-C4-O5-H22 171°; P2-C4-C6-C7 114°; C6-C7-C8-C9 11°; C10-C11-N12-H27 -27°", "relative_energy_kcal_per_mol": 0.34}
{"conformer": "5", "shape": "C1-P2-C4-O5 171°; P2-C4-O5-H22 57°; P2-C4-C6-C7 114°; C6-C7-C8-C9 12°; C10-C11-N12-H27 157°", "relative_energy_kcal_per_mol": 0.48}

CP(C)[C@@H](O)/C=C\c1ccc(N)cc1:

{"conformer": "1", "shape": "C1-P2-C4-O5 -55°; P2-C4-O5-H22 177°; P2-C4-C6-C7 103°; C6-C7-C8-C9 -37°; C10-C11-N12-H27 27°", "relative_energy_kcal_per_mol": 0.00}
{"conformer": "2", "shape": "C1-P2-C4-O5 170°; P2-C4-O5-H22 68°; P2-C4-C6-C7 143°; C6-C7-C8-C9 -146°; C10-C11-N12-H27 158°", "relative_energy_kcal_per_mol": 0.61}
{"conformer": "3", "shape": "C1-P2-C4-O5 -80°; P2-C4-O5-H22 -44°; P2-C4-C6-C7 101°; C6-C7-C8-C9 50°; C10-C11-N12-H27 156°", "relative_energy_kcal_per_mol": 1.04}
{"conformer": "4", "shape": "C1-P2-C4-O5 165°; P2-C4-O5-H22 167°; P2-C4-C6-C7 111°; C6-C7-C8-C9 48°; C10-C11-N12-H27 27°", "relative_energy_kcal_per_mol": 1.63}